**Heats of reaction, calculated (isolated molecules, 298.15 K, ±3 to 6 kJ/mol)**

reaction	type	ΔH (kJ/mol)	Gibbs energy of reaction (kJ/mol)
CCc1cc(OC(F)(F)F)c(OC)c2nnncc12 + ClCl -> COc1c(OC(F)(F)F)cc(C(C)Cl)c2cnnnc12 + Cl	chlorination of a saturated carbon	-119.2	-114.1
CCc1cc2c(s1)CC2 + C -> CC + Cc1cc2c(s1)CC2	exchange of groups with methane	11.2	6.5
CCc1cc[nH]c1C + ClCl -> CCc1c(Cl)c[nH]c1C + Cl	chlorination of the aromatic ring	-120.5	-118.8
CCc1ccc(C(=O)OC2(CO)OCC(CO)CO2)cc1 -> C=C1COC(CO)(OC(=O)c2ccc(CC)cc2)OC1 + O	loss of water	45.4	-2.5
CCc1ccc(C(=O)Oc2ccc3ccc(C(C)(C)C)cc3c2)o1 + O[N+](=O)[O-] -> CCc1cc([N+](=O)[O-])c(C(=O)Oc2ccc3ccc(C(C)(C)C)cc3c2)o1 + O	nitration of the aromatic ring with nitric acid	-87.9	-80.5
CCc1ccc(C(C)C2CCCCC2)c(C#N)c1 + ClCl -> CCc1cc(Cl)c(C(C)C2CCCCC2)c(C#N)c1 + Cl	chlorination of the aromatic ring	-107.8	-103.9